Calculated conformers (gas phase, atoms numbered as in the SMILES, hydrogens last, machine-learned potential, ±0.1 kcal/mol)

COO/C=C\CC(F)(F)F:

conformer  shape                                                                    ΔE (kcal/mol)
1          C1-O2-O3-C4 95°; O2-O3-C4-C5 -144°; C4-C5-C6-C7 120°; C5-C6-C7-F8 -62°   0.00
2          C1-O2-O3-C4 97°; O2-O3-C4-C5 -145°; C4-C5-C6-C7 122°; C5-C6-C7-F8 -62°   0.01
3          C1-O2-O3-C4 142°; O2-O3-C4-C5 152°; C4-C5-C6-C7 105°; C5-C6-C7-F8 -63°   0.15
4          C1-O2-O3-C4 -170°; O2-O3-C4-C5 177°; C4-C5-C6-C7 113°; C5-C6-C7-F8 -62°  0.69
5          C1-O2-O3-C4 -123°; O2-O3-C4-C5 177°; C4-C5-C6-C7 121°; C5-C6-C7-F8 177°  0.85

17
COO/C=C\CC(F)(F)F conformer 1, 0.00 kcal/mol
C -2.1358 -0.6923 1.4450
O -2.5096 -0.9530 0.1023
O -1.6277 -0.1329 -0.7168
C -0.5812 -0.9312 -1.0885
C 0.6493 -0.4365 -1.2012
C 1.0147 0.9693 -0.8445
C 2.0518 1.0178 0.2468
F 1.6073 0.4702 1.3849
F 3.1698 0.3631 -0.0947
F 2.4012 2.2789 0.5253
H -2.3068 0.3528 1.6974
H -1.0928 -0.9584 1.6193
H -2.7864 -1.3322 2.0371
H -0.8505 -1.9495 -1.3299
H 1.4171 -1.0881 -1.5919
H 1.4335 1.5016 -1.6985
H 0.1460 1.5204 -0.4923

17
COO/C=C\CC(F)(F)F conformer 2, 0.01 kcal/mol
C 2.0675 -0.4324 1.7008
O 1.4179 -1.6844 1.5585
O 0.0642 -1.3738 1.1206
C 0.0476 -1.5166 -0.2396
C -0.7053 -0.7249 -1.0001
C -1.5002 0.4253 -0.4695
C -1.1187 1.7221 -1.1337
F 0.1623 2.0404 -0.9125
F -1.2886 1.6731 -2.4619
F -1.8627 2.7358 -0.6770
H 3.0768 -0.6844 2.0183
H 2.0980 0.1024 0.7509
H 1.5755 0.1722 2.4606
H 0.6344 -2.3419 -0.6158
H -0.7582 -0.9471 -2.0559
H -1.3432 0.5476 0.5996
H -2.5673 0.2867 -0.6433

17
COO/C=C\CC(F)(F)F conformer 3, 0.15 kcal/mol
C 0.5535 1.4833 -2.9183
O 1.3361 1.1697 -1.7822
O 0.3932 0.5514 -0.8529
C 1.0682 -0.4625 -0.2412
C 0.7444 -0.8503 0.9911
C -0.2878 -0.1672 1.8292
C -1.5722 -0.9498 1.9206
F -2.1587 -1.0989 0.7293
F -1.3723 -2.1776 2.4203
F -2.4528 -0.3375 2.7229
H -0.2521 2.1668 -2.6551
H 0.1492 0.5806 -3.3735
H 1.2479 1.9711 -3.5982
H 1.8321 -0.9286 -0.8457
H 1.2410 -1.7241 1.3847
H 0.0666 -0.0356 2.8509
H -0.5363 0.8092 1.4181

17
COO/C=C\CC(F)(F)F conformer 4, 0.69 kcal/mol
C -3.3198 -0.3855 -0.3587
O -2.3062 0.2334 -1.1230
O -1.1065 0.0772 -0.3078
C -0.1463 0.8445 -0.8979
C 1.0671 0.9600 -0.3645
C 1.4878 0.2846 0.9020
C 2.5374 -0.7697 0.6625
F 2.0947 -1.7535 -0.1250
F 3.6307 -0.2573 0.0804
F 2.9311 -1.3298 1.8141
H -3.4542 0.1263 0.5930
H -3.0954 -1.4386 -0.1965
H -4.2138 -0.2844 -0.9687
H -0.4569 1.3288 -1.8104
H 1.7835 1.5702 -0.8924
H 1.9203 0.9978 1.6036
H 0.6464 -0.2040 1.3893

COP(=O)(/C=C/CC=O)OC:

conformer  shape                                                                                        ΔE (kcal/mol)
1          C1-O2-P3-O4 45°; O2-P3-C5-C6 111°; C5-C6-C7-C8 112°; C6-C7-C8-O9 -6°; O2-P3-O10-C11 -75°     0.00
2          C1-O2-P3-O4 -45°; O2-P3-C5-C6 -97°; C5-C6-C7-C8 126°; C6-C7-C8-O9 2°; O2-P3-O10-C11 -167°    0.76
3          C1-O2-P3-O4 -49°; O2-P3-C5-C6 131°; C5-C6-C7-C8 128°; C6-C7-C8-O9 2°; O2-P3-O10-C11 -166°    0.76
4          C1-O2-P3-O4 -52°; O2-P3-C5-C6 130°; C5-C6-C7-C8 17°; C6-C7-C8-O9 -119°; O2-P3-O10-C11 -168°  0.79
5          C1-O2-P3-O4 49°; O2-P3-C5-C6 117°; C5-C6-C7-C8 113°; C6-C7-C8-O9 -5°; O2-P3-O10-C11 -167°    1.09